# Conformers (computed, isolated molecules, atoms numbered as in the SMILES, hydrogens last, from a machine-learned potential, ±0.4 kJ/mol)

## N#CC[C@@H]1CC[C@@H]1S

conformer,shape,ΔE (kJ/mol)
1,C2-C3-C4-C5 43°; C6-C7-S8-H17 -42°,0.0
2,C2-C3-C4-C5 170°; C6-C7-S8-H17 -174°,0.4
3,C2-C3-C4-C5 -66°; C6-C7-S8-H17 -40°,6.0
4,C2-C3-C4-C5 -67°; C6-C7-S8-H17 70°,7.4
5,C2-C3-C4-C5 34°; C6-C7-S8-H17 -48°,8.1

17
N#CC[C@@H]1CC[C@@H]1S conformer 1, 0.0 kJ/mol
N 0.765 -2.265 -1.488
C 0.006 -1.395 -1.426
C -0.940 -0.283 -1.322
C -0.566 0.744 -0.258
C 0.931 1.139 -0.212
C 1.123 0.236 1.030
C -0.409 0.212 1.196
S -1.247 -1.276 1.764
H -1.924 -0.699 -1.106
H -0.985 0.204 -2.296
H -1.269 1.571 -0.351
H 1.523 0.885 -1.090
H 1.063 2.194 0.014
H 1.694 0.636 1.864
H 1.515 -0.742 0.762
H -0.732 0.985 1.893
H -0.548 -2.147 1.027

17
N#CC[C@@H]1CC[C@@H]1S conformer 2, 0.4 kJ/mol
N -1.056 0.046 -3.322
C -1.200 -0.256 -2.214
C -1.315 -0.605 -0.798
C 0.049 -0.618 -0.130
C 0.113 -0.739 1.405
C 1.308 0.239 1.384
C 0.879 0.692 -0.033
S -0.076 2.222 0.100
H -1.792 -1.581 -0.711
H -1.958 0.132 -0.317
H 0.679 -1.378 -0.597
H 0.274 -1.730 1.822
H -0.761 -0.288 1.871
H 1.347 1.006 2.154
H 2.262 -0.282 1.350
H 1.663 0.822 -0.773
H -0.419 2.318 -1.191

17
N#CC[C@@H]1CC[C@@H]1S conformer 3, 6.0 kJ/mol
N 0.613 3.303 -1.538
C 0.126 2.258 -1.457
C -0.477 0.933 -1.314
C -0.395 0.457 0.126
C 0.986 0.160 0.745
C 0.349 -1.041 1.482
C -0.829 -0.994 0.481
S -0.757 -2.226 -0.839
H -1.514 0.980 -1.649
H 0.041 0.239 -1.975
H -0.947 1.145 0.768
H 1.699 -0.161 -0.014
H 1.441 0.942 1.345
H 0.022 -0.772 2.485
H 0.911 -1.970 1.524
H -1.831 -1.100 0.891
H 0.561 -2.155 -1.061

17
N#CC[C@@H]1CC[C@@H]1S conformer 4, 7.4 kJ/mol
N 1.124 1.247 3.381
C 1.255 0.723 2.359
C 1.377 0.082 1.049
C 0.251 0.530 0.130
C -1.198 0.110 0.448
C -1.437 -0.015 -1.073
C 0.093 -0.111 -1.275
S 0.721 -1.813 -1.290
H 1.351 -0.998 1.194
H 2.350 0.336 0.627
H 0.300 1.612 0.001
H -1.225 -0.864 0.934
H -1.810 0.812 1.007
H -1.819 0.913 -1.496
H -2.033 -0.851 -1.428
H 0.528 0.437 -2.106
H 0.172 -2.150 -2.461

## N#CC[C@@H]1CC[C@H]1S

conformer,shape,ΔE (kJ/mol)
1,C2-C3-C4-C5 50°; C6-C7-S8-H17 51°,0.0
2,C2-C3-C4-C5 -70°; C6-C7-S8-H17 52°,2.9
3,C2-C3-C4-C5 51°; C6-C7-S8-H17 -91°,3.0
4,C2-C3-C4-C5 53°; C6-C7-S8-H17 -166°,3.0
5,C2-C3-C4-C5 166°; C6-C7-S8-H17 176°,4.4

17
N#CC[C@@H]1CC[C@H]1S conformer 1, 0.0 kJ/mol
N -0.008 2.359 -2.231
C -0.335 1.273 -2.008
C -0.728 -0.094 -1.664
C -0.429 -0.413 -0.206
C -0.884 0.538 0.923
C 0.430 0.205 1.667
C 1.012 -0.236 0.309
S 2.190 -1.585 0.180
H -0.184 -0.782 -2.312
H -1.791 -0.210 -1.877
H -0.764 -1.430 0.003
H -0.894 1.573 0.582
H -1.822 0.308 1.420
H 0.307 -0.649 2.332
H 0.944 1.004 2.193
H 1.486 0.611 -0.190
H 1.470 -2.471 0.879

17
N#CC[C@@H]1CC[C@H]1S conformer 2, 2.9 kJ/mol
N 0.045 -3.592 1.111
C -0.433 -2.552 0.944
C -0.999 -1.223 0.715
C -0.084 -0.362 -0.136
C 1.252 0.152 0.442
C 1.005 1.485 -0.301
C -0.489 1.110 -0.345
S -1.542 1.580 -1.723
H -1.163 -0.749 1.685
H -1.971 -1.334 0.232
H 0.085 -0.835 -1.104
H 2.150 -0.409 0.202
H 1.185 0.281 1.523
H 1.274 2.415 0.192
H 1.436 1.467 -1.301
H -0.999 1.486 0.544
H -0.752 1.081 -2.681

17
N#CC[C@@H]1CC[C@H]1S conformer 3, 3.0 kJ/mol
N 2.236 -2.109 -0.790
C 1.258 -1.613 -1.155
C 0.023 -0.947 -1.569
C -0.355 0.178 -0.617
C 0.675 1.260 -0.225
C 0.053 1.264 1.190
C -0.506 -0.140 0.883
S -2.168 -0.619 1.387
H -0.774 -1.692 -1.604
H 0.161 -0.564 -2.580
H -1.269 0.651 -0.982
H 0.664 2.188 -0.790
H 1.684 0.850 -0.214
H 0.720 1.358 2.043
H -0.755 1.989 1.272
H 0.203 -0.914 1.174
H -1.850 -1.140 2.576

17
N#CC[C@@H]1CC[C@H]1S conformer 4, 3.0 kJ/mol
N -0.277 0.269 3.123
C 0.290 0.651 2.191
C 0.976 1.100 0.979
C 0.328 0.539 -0.278
C -1.186 0.709 -0.525
C -1.181 -0.695 -1.174
C 0.116 -0.984 -0.394
S 1.338 -2.008 -1.233
H 2.018 0.782 1.038
H 0.969 2.190 0.964
H 0.891 0.885 -1.145
H -1.503 1.551 -1.134
H -1.741 0.705 0.413
H -2.025 -1.354 -0.994
H -0.986 -0.634 -2.245
H -0.119 -1.416 0.578
H 2.093 -2.287 -0.165

## N#CC[C@@H]1CC[C@@H]1c1ccc(F)cc1

conformer,shape,ΔE (kJ/mol)
1,C2-C3-C4-C5 177°; C6-C7-C8-C9 166°,0.0
2,C2-C3-C4-C5 -71°; C6-C7-C8-C9 12°,1.4
3,C2-C3-C4-C5 -71°; C6-C7-C8-C9 179°,1.6
4,C2-C3-C4-C5 41°; C6-C7-C8-C9 178°,2.8
5,C2-C3-C4-C5 -68°; C6-C7-C8-C9 -20°,3.1